# Computed bonds broken and formed (gas phase, 298.15 K, bond dissociation enthalpies in kJ/mol, ±2 kJ/mol)

CN(C)C(=O)CC(N)=O + BrBr (bromine) → CN(CBr)C(=O)CC(N)=O + Br (hydrogen bromide); broken C-H in CN(C)C(=O)CC(N)=O 387.8, Br-Br in BrBr (bromine) 192.5; formed C-Br in CN(CBr)C(=O)CC(N)=O 270.6, H-Br in Br (hydrogen bromide) 364.7; ΔH 580.3 - 635.3 = -55.0 kJ/mol

COC(=O)C(=O)CC(=O)CCO + O (water) → O=C(CCO)CC(=O)C(=O)O + CO (methanol); broken C-O in COC(=O)C(=O)CC(=O)CCO 420.0, O-H in O (water) 496.4; formed C-O in O=C(CCO)CC(=O)C(=O)O 464.0, O-H in CO (methanol) 438.1; ΔH 916.4 - 902.1 = 14.3 kJ/mol

COC(=O)CC(=O)C(C)(C)C + S (hydrogen sulfide) → COC(=O)CC(=O)S + CC(C)C (isobutane); broken C-C in COC(=O)CC(=O)C(C)(C)C 338.3, S-H in S (hydrogen sulfide) 380.5; formed C-S in COC(=O)CC(=O)S 310.4, C-H in CC(C)C (isobutane) 404.9; ΔH 718.8 - 715.3 = 3.5 kJ/mol

COC(=O)CC(=O)OC(C)=O + BrBr (bromine) → COC(=O)CC(=O)OBr + CC(=O)Br; broken O-C in COC(=O)CC(=O)OC(C)=O 386.5, Br-Br in BrBr (bromine) 192.5; formed O-Br in COC(=O)CC(=O)OBr 181.9, C-Br in CC(=O)Br 290.0; ΔH 579.0 - 471.9 = 107.1 kJ/mol

COC(=O)CC(=O)S + C (methane) → CS (methanethiol) + COC(=O)CC=O; broken S-C in COC(=O)CC(=O)S 310.4, C-H in C (methane) 438.0; formed S-C in CS (methanethiol) 311.1, C-H in COC(=O)CC=O 376.0; ΔH 748.4 - 687.1 = 61.3 kJ/mol